Geometry (calculated, gas phase, Å, at the energy minimum):

24
C7H10F3NO2S
F -2.3939 -1.2877 -2.2985
H 0.0335 -1.1581 -1.4608
C -0.2336 -1.0084 0.6684
C 0.9855 -0.2008 1.0724
H -1.0288 -0.7236 1.3589
F -1.8577 -2.7853 -0.8458
H 0.4617 2.1886 2.8945
H -1.1083 0.9197 -2.0826
H 0.3587 2.5527 -0.9190
C 0.4539 1.4876 -0.7139
H 1.8353 1.7627 0.9188
O 3.2905 -0.1666 0.7443
C -1.9852 -1.4663 -1.0364
C -0.8455 0.7592 -1.0383
F -2.9800 -1.0501 -0.2391
N 2.2527 -0.7175 0.4113
H -1.6620 1.1615 -0.4343
H -0.0334 -2.0679 0.8084
S -0.3452 2.0956 1.8322
C 0.8736 1.2908 0.7396
C -0.6927 -0.7359 -0.7654
H 1.2546 1.1061 -1.3547
O 2.1726 -1.6312 -0.3932
H 1.1937 -0.3253 2.1333

Structure: O=[N+]([O-])[C@@H]1C[C@@H](C(F)(F)F)CC[C@H]1S

24
C7H10F3NO2S
O 2.4351 -2.5991 0.3969
C -0.4799 1.2093 0.4693
H 0.3428 1.9236 0.5709
H -0.9234 -0.8149 1.0742
H -1.6805 0.3819 -1.1096
H -1.0584 1.9870 -1.4606
H 1.2343 1.1022 -1.6844
N 1.5353 -2.0094 0.9792
F -1.3434 2.0411 2.5002
C -0.0864 -0.1187 1.1174
H 0.1551 0.2642 -2.7903
C 0.3858 0.4139 -1.7367
H 1.7330 -1.2632 -1.6029
C -0.8058 1.0281 -1.0110
H 0.3205 -3.2310 -1.2098
F -1.9735 3.0176 0.6870
S -0.4644 -2.1717 -1.4384
F -2.7321 1.0611 1.1760
H 0.1742 0.0232 2.1631
H 1.9698 -0.0636 0.4610
O 0.9899 -2.3913 1.9978
C 0.8210 -0.9171 -1.1250
C -1.6387 1.8315 1.2112
C 1.0899 -0.7046 0.3648

Structure: O=[N+]([O-])[C@@H]1C[C@H](C(F)(F)F)CC[C@@H]1S

24
C7H10F3NO2S
C -0.4887 -0.6301 1.1610
H 1.2161 1.5715 1.1733
C 0.6088 1.2173 -0.8607
H 1.8402 1.8563 -2.7857
N 1.2159 -0.7814 -2.2236
H -1.7408 1.0266 0.6174
O 0.5351 -0.3378 -3.1376
H 0.0945 -2.1528 -0.2689
F -1.8552 -1.0868 3.0242
H -1.0024 1.1884 2.2047
H 1.8767 -0.4354 -0.2992
S 1.9670 2.2335 -1.5081
C -0.8213 0.8596 1.1827
C 0.9473 -0.2630 -0.8388
C -0.1875 -1.1008 -0.2596
O 2.0715 -1.6420 -2.3346
H -1.0741 -0.9773 -0.8849
C -1.6093 -1.4473 1.7597
H 0.3810 -0.8172 1.7968
F -1.3169 -2.7528 1.7704
F -2.7530 -1.3045 1.0776
H 0.0523 2.7304 0.5541
C 0.3116 1.6727 0.5663
H -0.2689 1.3730 -1.4865

Structure: O=[N+]([O-])[C@@H]1C[C@H](C(F)(F)F)CC[C@H]1S

33
C13H16ClNO2
H 2.2827 1.4658 -0.0765
H 0.1074 1.0661 1.9193
H -1.1794 -4.1638 2.2250
O 1.7098 3.3741 1.1604
H -3.5530 -3.4653 2.3143
H 1.6905 -0.9801 -0.7572
H 0.3044 2.4961 -2.1547
O -0.2553 3.3328 0.2451
H 1.5947 1.2797 -3.8308
H -4.1453 -1.0871 1.9621
C -1.4469 -3.1285 2.0667
C 1.2823 1.7129 -0.4248
C 1.3013 2.1400 -1.8857
N 0.8808 2.9059 0.3962
C -0.7739 -0.8464 1.6160
C -2.7794 -2.7371 2.1166
C 1.6469 0.9701 -2.7907
H -2.3776 0.5769 1.5232
C 0.3124 0.5651 -0.1694
H -0.2640 0.0623 -2.8590
C 0.2873 0.1756 1.3128
H -0.6851 0.9101 -0.4584
H 0.5848 -2.4958 1.7841
H 1.0576 -1.0629 -3.1499
H 1.2695 -0.2117 1.5944
Cl 3.3703 0.5005 -2.5426
C -0.4524 -2.1871 1.8178
C -2.1155 -0.4641 1.6689
C 0.7074 -0.6110 -1.0618
H 2.0080 2.9560 -2.0334
H -0.0000 -1.4262 -0.9111
C -3.1117 -1.4005 1.9173
C 0.7413 -0.2224 -2.5340

Structure: O=[N+]([O-])[C@@H]1C[C@@H](Cl)CC[C@H]1Cc1ccccc1

20
C6H9Br2NO2
C -0.3595 1.0968 -1.0722
H -0.7049 0.7402 1.6672
C -1.1586 -0.0204 1.0371
H -0.6711 -1.9620 0.2553
H 0.1261 1.8860 -0.4994
C 0.6121 -0.0539 -1.3315
O 1.6300 1.0377 1.2807
H -2.1156 -0.1383 -0.8955
C -0.1714 -1.1521 0.7863
C -1.5601 0.5856 -0.2995
H 1.5004 0.2978 -1.8563
O 3.2079 -0.2796 0.5910
Br -2.8287 2.0328 0.0036
C 1.0397 -0.7907 -0.0603
H -0.6784 1.5226 -2.0222
H -2.0308 -0.4189 1.5520
Br 0.3866 -1.9567 2.4675
N 2.0388 0.0557 0.6794
H 1.6014 -1.6866 -0.3065
H 0.1360 -0.7959 -1.9768

Structure: O=[N+]([O-])[C@@H]1CC[C@H](Br)C[C@@H]1Br

20
C6H9Br2NO2
H 0.2222 1.2073 -1.3479
H -2.0921 0.4324 -0.4584
H 1.5800 -0.3045 0.9349
C -0.1153 0.9341 1.4348
C 1.0764 0.5840 0.5531
H -2.0647 0.1685 1.9649
O 2.2665 0.8005 -2.4375
H 1.7946 1.4033 0.5444
Br -0.5803 -1.7594 2.2917
C -0.4054 -0.8090 -0.9072
H 0.2116 1.0947 2.4604
C -1.6047 -0.4549 -0.0435
N 1.8258 -0.0541 -1.6867
C 0.6148 0.3088 -0.8759
Br -1.0005 -1.1194 -2.7345
H 0.0552 -1.7404 -0.5913
C -1.1965 -0.1313 1.3861
O 2.3072 -1.1610 -1.5072
H -0.5679 1.8680 1.0863
H -2.3270 -1.2678 -0.0663

Structure: O=[N+]([O-])[C@@H]1CC[C@H](Br)C[C@H]1Br